Electron affinities of radicals, computed (gas phase, 298.15 K, machine-learned potential, ±0.5 kcal/mol):

radical,anion,electron affinity (kcal/mol)
CC(=O)OC1=CC=C(C2CC2)[N]1,CC(=O)Oc1ccc(C2CC2)[n-]1,52.4
[CH2]C(=O)Oc1ccc(C)[nH]1,[CH2-]C(=O)Oc1ccc(C)[nH]1,52.8
[CH2]C(=O)Oc1ccc(C2CC2)[nH]1,[CH2-]C(=O)Oc1ccc(C2CC2)[nH]1,53.5
[CH2]S(=O)(=O)c1ccc(OC(C)=O)[nH]1,[CH2-]S(=O)(=O)c1ccc(OC(C)=O)[nH]1,53.7
[CH2]C(=O)Oc1ccc(CO)[nH]1,[CH2-]C(=O)Oc1ccc(CO)[nH]1,56.5
CC(=O)OC1=CC=C(Oc2ccccc2)[N]1,CC(=O)Oc1ccc(Oc2ccccc2)[n-]1,56.8
[CH2]C(=O)Oc1ccc(Oc2ccccc2)[nH]1,[CH2-]C(=O)Oc1ccc(Oc2ccccc2)[nH]1,57.1
CC(=O)OC1=CC=C(CO)[N]1,CC(=O)Oc1ccc(CO)[n-]1,59.5
[CH2]C(=O)Oc1ccc(C(N)=O)[nH]1,[CH2-]C(=O)Oc1ccc(C(N)=O)[nH]1,60.1
CC(=O)OC1=CC=C(C(N)=O)[N]1,CC(=O)Oc1ccc(C(N)=O)[n-]1,64.5
[CH2]C(=O)Oc1ccc(S(C)(=O)=O)[nH]1,[CH2-]C(=O)Oc1ccc(S(C)(=O)=O)[nH]1,65.0
CC(=O)Oc1ccc(C([NH])=O)[nH]1,CC(=O)Oc1ccc(C([NH-])=O)[nH]1,69.9
CC(=O)OC1=CC=C(S(C)(=O)=O)[N]1,CC(=O)Oc1ccc(S(C)(=O)=O)[n-]1,77.6